# Geometry, calculated (isolated molecules, Å, at the energy minimum)

## FC(F)(F)OCC[C@@H]1CCC[C@@H]1Cl, C8H12ClF3O

Rotational constants (GHz): 1.307, 0.332, 0.319

25
C8H12ClF3O
F -1.21 -3.49 0.86
C -2.01 -2.95 -0.07
F -3.21 -2.81 0.46
F -2.09 -3.84 -1.06
O -1.58 -1.75 -0.48
C -0.26 -1.74 -1.07
C 0.06 -0.31 -1.43
C 0.00 0.64 -0.24
C 0.45 2.08 -0.57
C 0.93 2.69 0.76
C 0.82 1.56 1.80
C 0.84 0.28 0.98
Cl 2.54 -0.10 0.50
H -0.27 -2.38 -1.95
H 0.45 -2.14 -0.35
H -0.63 0.04 -2.20
H 1.06 -0.30 -1.86
H -1.02 0.67 0.13
H 1.27 2.04 -1.29
H -0.36 2.64 -1.03
H 1.96 3.02 0.68
H 0.33 3.55 1.06
H -0.15 1.59 2.30
H 1.59 1.58 2.56
H 0.49 -0.60 1.51

## FC(F)(F)OCC[C@@H]1CCC[C@H]1Cl, C8H12ClF3O

Rotational constants (GHz): 1.225, 0.308, 0.278

25
C8H12ClF3O
F -2.39 2.69 2.40
C -2.67 1.52 1.85
F -3.31 1.75 0.69
F -3.54 0.88 2.63
O -1.53 0.85 1.68
C -1.68 -0.47 1.10
C -0.29 -1.04 0.94
C 0.61 -0.21 0.04
C 0.08 -0.00 -1.39
C 1.34 0.27 -2.26
C 2.55 0.01 -1.34
C 1.97 -0.84 -0.22
Cl 3.01 -0.90 1.23
H -2.18 -0.37 0.14
H -2.29 -1.08 1.76
H 0.17 -1.15 1.93
H -0.40 -2.05 0.52
H 0.78 0.76 0.51
H -0.42 -0.91 -1.72
H -0.64 0.81 -1.44
H 1.35 -0.40 -3.12
H 1.35 1.29 -2.64
H 2.91 0.94 -0.90
H 3.38 -0.47 -1.84
H 1.85 -1.88 -0.54

## FC(F)(F)OCN[C@@H]1S[C@@H]2CCN[C@@H]2[C@@H]1Cl, C8H12ClF3N2OS

Rotational constants (GHz): 0.716, 0.234, 0.208

28
C8H12ClF3N2OS
F -2.09 -2.67 -3.54
C -2.62 -2.44 -2.32
F -3.38 -3.48 -2.00
F -3.41 -1.37 -2.46
O -1.69 -2.28 -1.38
C -0.76 -1.17 -1.61
N 0.11 -1.05 -0.50
C -0.54 -0.80 0.78
S -1.43 0.77 0.83
C 0.04 1.75 1.31
C 0.69 2.57 0.18
C 2.18 2.23 0.32
N 2.22 0.83 0.76
C 1.15 0.75 1.75
C 0.50 -0.62 1.89
Cl 1.68 -1.97 1.93
H -0.19 -1.39 -2.51
H -1.35 -0.26 -1.72
H 0.70 -1.87 -0.42
H -1.25 -1.58 1.04
H -0.27 2.38 2.14
H 0.48 3.63 0.27
H 0.33 2.22 -0.78
H 2.75 2.35 -0.60
H 2.65 2.85 1.09
H 1.96 0.25 -0.02
H 1.56 1.05 2.72
H -0.03 -0.67 2.84

## FC(F)(F)OCN[C@@H]1S[C@@H]2CCN[C@H]2[C@H]1Cl, C8H12ClF3N2OS

Rotational constants (GHz): 0.811, 0.212, 0.197

28
C8H12ClF3N2OS
F -4.18 -1.11 2.19
C -3.87 0.16 1.89
F -4.16 0.89 2.98
F -4.66 0.56 0.91
O -2.60 0.30 1.51
C -1.60 -0.09 2.51
N -0.30 0.06 2.00
C 0.14 -0.82 0.94
S 1.99 -0.83 0.94
C 2.06 -0.53 -0.83
C 3.12 0.33 -1.50
C 2.34 0.88 -2.74
N 0.88 0.64 -2.51
C 0.82 0.30 -1.10
C -0.34 -0.44 -0.49
Cl -0.72 -1.92 -1.42
H -1.74 0.54 3.38
H -1.78 -1.14 2.75
H 0.01 1.01 1.90
H -0.23 -1.81 1.18
H 1.97 -1.48 -1.36
H 4.01 -0.22 -1.78
H 3.42 1.15 -0.84
H 2.65 0.40 -3.66
H 2.51 1.95 -2.85
H 0.59 -0.17 -3.04
H 0.92 1.23 -0.52
H -1.26 0.13 -0.44

## FC(F)(F)OCNc1ccc2c[nH]c(Cl)c2c1, C10H8ClF3N2O

Rotational constants (GHz): 0.729, 0.212, 0.178

25
C10H8ClF3N2O
F -2.66 -2.33 -2.80
C -3.09 -1.60 -1.79
F -3.10 -2.37 -0.69
F -4.38 -1.29 -2.03
O -2.32 -0.52 -1.67
C -2.61 0.32 -0.50
N -1.91 -0.03 0.66
C -0.51 0.09 0.72
C 0.10 -0.32 1.96
C 1.44 -0.22 2.17
C 2.26 0.31 1.14
C 3.63 0.54 1.04
N 3.85 1.06 -0.21
C 2.68 1.17 -0.90
Cl 2.65 1.79 -2.48
C 1.65 0.72 -0.09
C 0.25 0.59 -0.30
H -3.68 0.29 -0.32
H -2.31 1.31 -0.84
H -2.28 -0.81 1.16
H -0.54 -0.70 2.74
H 1.87 -0.54 3.11
H 4.44 0.37 1.73
H 4.74 1.32 -0.58
H -0.18 0.84 -1.26

## FC(F)(F)OCOc1ccncn1, C6H5F3N2O2

Rotational constants (GHz): 2.017, 0.410, 0.403

18
C6H5F3N2O2
F -2.80 -0.02 0.47
C -2.40 -0.39 1.69
F -2.83 0.55 2.54
F -2.99 -1.53 1.99
O -1.07 -0.58 1.77
C -0.25 0.57 1.69
O -0.17 1.07 0.38
C 0.62 0.40 -0.49
C 0.59 0.82 -1.82
C 1.41 0.12 -2.68
N 2.19 -0.89 -2.28
C 2.13 -1.18 -0.99
N 1.37 -0.59 -0.06
H -0.67 1.38 2.28
H 0.72 0.24 2.04
H -0.04 1.64 -2.14
H 1.45 0.37 -3.73
H 2.75 -2.00 -0.64